## Computed vibrations of C#C[C@H]1CCC[C@H](N(C)c2nccc3cc(Cl)ccc23)[C@H](C#N)C1, C20H20ClN3 (gas phase, harmonic)

Vibrational wavenumbers, cm⁻¹: 25, 29, 46, 52, 91, 110, 113, 131, 136, 172, 191, 218, 224, 231, 248, 256, 275, 277, 307, 316, 335, 353, 376, 400, 410, 434, 442, 479, 506, 521, 528, 543, 568, 585, 628, 635, 646, 662, 676, 684, 692, 731, 761, 788, 800, 818, 846, 854, 867, 882, 896, 898, 926, 940, 972, 976, 979, 982, 1035, 1042, 1062, 1085, 1097, 1104, 1110, 1148, 1154, 1158, 1173, 1177, 1196, 1212, 1220, 1234, 1254, 1266, 1284, 1306, 1318, 1333, 1347, 1354, 1365, 1370, 1390, 1392, 1397, 1400, 1407, 1414, 1419, 1438, 1472, 1485, 1486, 1487, 1495, 1497, 1505, 1524, 1526, 1600, 1626, 1660, 2165, 2288, 3027, 3028, 3032, 3040, 3049, 3054, 3058, 3075, 3082, 3084, 3095, 3102, 3128, 3175, 3181, 3201, 3203, 3205, 3230, 3454
Zero-point energy: 941.7 kJ/mol
Entropy at 298.15 K (vibrations below 60 cm^-1 counted as 60): 625.7 J/(mol K)
Rotational constants (GHz): 0.311, 0.166, 0.137